Reaction enthalpies from bond strengths (computed, isolated molecules, 298.15 K, bond dissociation enthalpies in kJ/mol, ±2 kJ/mol)

C#Cc1nc(C(C)(C)C)co1 + chlorine, ClCl -> C#Cc1nc(C(C)(C)Cl)co1 + chloromethane, CCl: ΔH -90.9 kJ/mol
  broken: C-C in C#Cc1nc(C(C)(C)C)co1 324.1, Cl-Cl in chlorine, ClCl 242.0
  formed: C-Cl in C#Cc1nc(C(C)(C)Cl)co1 307.3, C-Cl in chloromethane, CCl 349.7

C#Cc1nc(C(F)(F)F)co1 + chlorine, ClCl -> C#Cc1nc(C(F)(F)F)c(Cl)o1 + hydrogen chloride, Cl: ΔH -94.2 kJ/mol
  broken: C-H in C#Cc1nc(C(F)(F)F)co1 513.7, Cl-Cl in chlorine, ClCl 242.0
  formed: C-Cl in C#Cc1nc(C(F)(F)F)c(Cl)o1 418.8, H-Cl in hydrogen chloride, Cl 431.1

C#Cc1nc(C(N)=O)co1 + hydrogen, [H][H] -> C#Cc1nc(C=O)co1 + ammonia, N: ΔH 35.5 kJ/mol
  broken: C-N in C#Cc1nc(C(N)=O)co1 435.1, H-H in hydrogen, [H][H] 435.4
  formed: C-H in C#Cc1nc(C=O)co1 386.4, N-H in ammonia, N 448.6